Calculated torsional energies (isolated molecules, the rest relaxed at each angle, atoms numbered as in the SMILES, hydrogens last, machine-learned potential, ±0.4 kJ/mol)

CC(=O)NCC#CC(F)F

C1-C2-N4-C5 angle (degrees): relative energy (kJ/mol)
0: 17
30: 18
60: 32
90: 54
120: 34
150: 7
180: 0
210: 7
240: 34
270: 54
300: 32
330: 18

C=CCCC#N

C1-C2-C3-C4 angle (degrees): relative energy (kJ/mol)
0: 0
30: 5
60: 8
90: 3
120: 0
150: 4
180: 9
210: 4
240: 0
270: 3
300: 8
330: 5